Dissociation curves (calculated, isolated molecules, molecules kept rigid in the shapes that they have in contact, zero with the same shapes far apart, from a machine-learned potential, ±0.1 kcal/mol)

**NC(=O)CCl and CN (methylamine), H···N**

distance (Å)  interaction energy (kcal/mol)
1.57          -4.3
1.77          -8.9
1.97          -10.0
2.17          -9.4
2.37          -8.2
2.67          -6.3
2.97          -4.6
3.47          -2.7
3.97          -1.6
4.97          -0.6
5.97          -0.2
7.97          -0.1

**CN(C)C (trimethylamine) and CC(C)(C)C (neopentane), N···C**

distance (Å)  interaction energy (kcal/mol)
3.30          -1.8
3.50          -2.9
3.70          -3.2
3.90          -3.0
4.10          -2.7
4.40          -2.1
4.70          -1.6
5.20          -1.0
5.70          -0.6
6.70          -0.2
7.70          -0.1
9.70          0.0